Calculated geometry (isolated molecules, Å, at the energy minimum)

33
C13H17NO2
H 1.951 0.579 -2.096
C 0.436 2.340 0.758
N 1.625 1.046 -1.254
H 1.514 2.440 0.667
C -0.208 -3.297 3.901
H 0.015 3.235 1.210
C 0.004 0.379 -3.618
H -0.333 -1.742 -3.712
C 0.510 1.602 -1.492
C 0.068 1.120 1.548
H 0.669 -2.967 4.461
H 0.041 2.508 -3.349
H -0.304 -1.075 -2.072
H 1.177 1.347 -5.079
C 0.749 0.419 -4.724
C 0.619 -1.057 2.462
H -1.312 1.705 -2.564
C -0.251 1.612 -2.799
H -1.701 -0.803 -3.099
C -1.584 -0.131 2.799
O -0.151 2.310 -0.559
O -1.117 -2.233 3.698
H -2.574 -0.234 3.220
H -0.745 -4.043 4.476
H 0.112 -3.729 2.951
H -1.933 1.794 1.946
H 0.939 -0.473 -5.304
C -0.613 -0.886 -3.101
C 0.972 0.085 1.743
H 1.959 0.161 1.310
C -0.664 -1.165 2.987
C -1.215 0.996 2.089
H 1.346 -1.843 2.595

Structure: C=C(C)CC(=N)OCc1ccc(OC)cc1

22
C7H13NO
C 0.040 1.434 0.751
N -0.390 2.474 0.161
C 0.041 0.360 -1.346
H -1.684 0.547 2.730
H -0.183 -3.076 -1.807
H -0.554 -0.749 2.338
H 0.221 2.194 2.719
C 0.329 -0.995 -1.910
C -0.652 0.215 2.831
H -0.139 -2.249 -0.243
H 1.334 0.885 2.330
H 1.701 -0.285 -3.343
H -1.486 -1.974 -1.332
O 0.305 0.307 0.064
H 1.363 -2.104 -3.374
C 1.178 -1.136 -2.929
H -0.439 0.082 3.890
C -0.408 -2.144 -1.294
C 0.307 1.232 2.216
H -1.006 0.636 -1.489
H 0.657 1.132 -1.803
H -0.533 3.215 0.838

Structure: C=C(C)COC(=N)CC

24
C8H13NO2
H -3.245 -0.866 -1.060
H 0.548 -0.645 1.988
C 1.905 1.002 1.821
H -4.041 -1.057 -3.423
C -2.518 -0.758 -1.857
N -0.454 -1.807 -0.044
O -2.307 -1.966 -2.599
H -1.064 -2.363 -0.633
C 1.742 2.272 1.456
O 0.267 0.346 0.200
H -0.649 0.106 -2.401
H 1.812 -0.880 0.800
H 3.386 1.434 3.310
H 3.634 -0.097 2.461
C -2.991 -0.882 -3.233
C -0.486 -0.593 -0.405
C -1.289 0.029 -1.520
C 1.136 -0.133 1.222
H 2.375 0.031 3.677
H -2.435 -0.397 -4.025
H -1.562 1.043 -1.227
H 2.321 3.055 1.925
H 1.034 2.550 0.690
C 2.880 0.575 2.877

Structure: C=C(C)COC(=N)C[C@H]1CO1